**Tautomers (computed, gas phase, 298.15 K, ±0.018 to 0.04 eV)**

tautomer A: tautomer B, ΔH (A to B) (eV), ΔG (A to B) (eV), B at equilibrium (%)
- NC1CC(C(=O)O)CN1: NC1CC(=C(O)O)CN1, 1.157, 1.076, <1
- NC1CCCC(Nc2ccccc2NC(=O)Nc2ccccc2)S1: NC1CCCC(Nc2ccccc2NC(O)=Nc2ccccc2)S1, 0.791, 0.753, <1
- NC1CCCC(Nc2ccccc2NC(=O)Nc2ccccc2)S1: NC1CCCC(Nc2ccccc2N=C(O)Nc2ccccc2)S1, 0.777, 0.748, <1